Computed tautomers (gas phase, 298.15 K, ±0.4 kcal/mol):

{"tautomer_a": "CCC1CC(=O)N(C)C1", "tautomer_b": "CCC1C=C(O)N(C)C1", "delta_h_a_to_b_kcal_per_mol": 28.2, "delta_g_a_to_b_kcal_per_mol": 28.6, "b_at_equilibrium": "<1"}